**Calculated bonds broken and formed (gas phase, 298.15 K, bond dissociation enthalpies in kJ/mol, ±3 kJ/mol)**

CCC(N)(O)Cc1ccc([N+](=O)[O-])cc1 + hydrogen, [H][H] → CCC(N)Cc1ccc([N+](=O)[O-])cc1 + water, O; broken C-O in CCC(N)(O)Cc1ccc([N+](=O)[O-])cc1 397.2, H-H in hydrogen, [H][H] 435.4; formed C-H in CCC(N)Cc1ccc([N+](=O)[O-])cc1 382.8, O-H in water, O 496.4; ΔH 832.6 - 879.2 = -46.6 kJ/mol

Nc1ccc(CC(CO)c2ccc(F)cc2)cc1 + hydrogen bromide, Br → Nc1ccc(Br)cc1 + CC(CO)c1ccc(F)cc1; broken C-C in Nc1ccc(CC(CO)c2ccc(F)cc2)cc1 435.9, Br-H in hydrogen bromide, Br 364.7; formed C-Br in Nc1ccc(Br)cc1 347.1, C-H in CC(CO)c1ccc(F)cc1 424.3; ΔH 800.6 - 771.4 = 29.2 kJ/mol